**Electron affinities of radicals, calculated (gas phase, 298.15 K, ±0.5 kcal/mol)**

| radical | anion | electron affinity (kcal/mol) |
| --- | --- | --- |
| COOCCC[NH] | COOCCC[NH-] | 22.3 |
| CCC1(C#N)CC[N]C1 | CCC1(C#N)CC[N-]C1 | 29.9 |